# Isomers of C5H7ClO4S, calculated (gas phase, 298.15 K, from a machine-learned potential, ±0.9 kJ/mol)

isomer: ΔH relative to the lowest isomer listed (kJ/mol)
CS(=O)(=O)[C@H]1C[C@H](Cl)C(=O)O1: 0
CS(=O)(=O)[C@H]1C[C@@H](Cl)C(=O)O1: 11